# Calculated tautomers (gas phase, 298.15 K, ±0.5 kcal/mol)

tautomer A: tautomer B, ΔH (A to B) (kcal/mol), ΔG (A to B) (kcal/mol), B at equilibrium (%)
CC=C(O)N(C)CC(F)(F)F: CCC(=O)N(C)CC(F)(F)F, -23.2, -23.5, >99